Calculated vibrations (isolated molecules, harmonic)

**C#CC[C@H]1C[C@@H]1CC#N, C8H9N**

Harmonic vibrations (cm^-1): 53, 72, 127, 151, 212, 290, 331, 352, 364, 405, 599, 624, 642, 658, 773, 776, 841, 891, 929, 944, 1017, 1026, 1075, 1095, 1110, 1130, 1159, 1250, 1258, 1262, 1312, 1360, 1373, 1441, 1482, 1485, 1516, 2175, 2298, 3042, 3056, 3080, 3099, 3143, 3161, 3172, 3237, 3462
Zero-point energy: 385 kJ/mol
Entropy at 298.15 K (vibrations below 60 cm^-1 counted as 60): 396.7 J/(mol K)
Rotational constants (GHz): 4.546, 0.834, 0.788

**C#CC[C@H]1C[C@H]1CC(=O)O, C8H10O2**

Harmonic vibrations (cm^-1): 30, 42, 66, 126, 141, 226, 289, 339, 376, 430, 457, 520, 549, 638, 646, 650, 656, 791, 847, 870, 886, 897, 945, 969, 1025, 1055, 1066, 1138, 1140, 1154, 1177, 1242, 1259, 1266, 1303, 1326, 1388, 1421, 1452, 1468, 1485, 1513, 1820, 2174, 3048, 3052, 3086, 3102, 3135, 3168, 3184, 3233, 3464, 3773
Zero-point energy: 428 kJ/mol
Entropy at 298.15 K (vibrations below 60 cm^-1 counted as 60): 424.7 J/(mol K)
Rotational constants (GHz): 2.185, 0.742, 0.606

**C#CC[C@H]1C[C@@H]1CC(=O)O, C8H10O2**

Harmonic vibrations (cm^-1): 33, 50, 70, 115, 150, 256, 286, 330, 334, 399, 476, 524, 604, 637, 640, 656, 658, 782, 821, 854, 882, 922, 942, 993, 1029, 1061, 1099, 1120, 1124, 1160, 1172, 1237, 1258, 1266, 1305, 1336, 1372, 1409, 1456, 1464, 1482, 1519, 1818, 2175, 3041, 3046, 3081, 3087, 3141, 3153, 3174, 3234, 3464, 3773
Zero-point energy: 427 kJ/mol
Entropy at 298.15 K (vibrations below 60 cm^-1 counted as 60): 423.8 J/(mol K)
Rotational constants (GHz): 2.715, 0.693, 0.632

**C#CC[C@H]1C[C@H]1NC(C)=O, C8H11NO**

Harmonic vibrations (cm^-1): 42, 53, 57, 93, 131, 156, 242, 306, 336, 372, 444, 472, 506, 586, 632, 639, 649, 653, 793, 842, 884, 899, 963, 974, 1008, 1041, 1059, 1060, 1070, 1135, 1147, 1184, 1254, 1266, 1296, 1325, 1398, 1404, 1433, 1477, 1479, 1495, 1503, 1539, 1759, 2170, 3054, 3055, 3097, 3130, 3154, 3156, 3162, 3178, 3249, 3460, 3610
Zero-point energy: 458 kJ/mol
Entropy at 298.15 K (vibrations below 60 cm^-1 counted as 60): 437.1 J/(mol K)
Rotational constants (GHz): 1.987, 0.910, 0.676

**C#CC[C@H]1C[C@H]1OC, C7H10O**

Harmonic vibrations (cm^-1): 69, 114, 142, 175, 238, 261, 335, 344, 439, 512, 591, 641, 649, 786, 818, 842, 924, 956, 1004, 1053, 1076, 1104, 1134, 1152, 1166, 1193, 1226, 1264, 1269, 1320, 1395, 1425, 1478, 1480, 1501, 1506, 1520, 2172, 3010, 3047, 3080, 3091, 3119, 3144, 3146, 3169, 3241, 3463
Zero-point energy: 399 kJ/mol
Entropy at 298.15 K (vibrations below 60 cm^-1 counted as 60): 381.4 J/(mol K)
Rotational constants (GHz): 2.890, 1.615, 1.155

**C#CC[C@H]1C[C@H]1Oc1ccccc1, C12H12O**

Harmonic vibrations (cm^-1): 35, 44, 72, 118, 143, 194, 263, 306, 329, 366, 411, 420, 492, 518, 574, 620, 642, 645, 653, 704, 766, 784, 827, 828, 837, 885, 904, 926, 963, 979, 998, 1015, 1043, 1050, 1054, 1083, 1101, 1134, 1146, 1170, 1182, 1189, 1226, 1265, 1282, 1328, 1329, 1357, 1391, 1426, 1480, 1492, 1500, 1531, 1638, 1652, 2176, 3049, 3092, 3143, 3150, 3166, 3184, 3191, 3204, 3211, 3217, 3245, 3462
Zero-point energy: 537 kJ/mol
Entropy at 298.15 K (vibrations below 60 cm^-1 counted as 60): 449.3 J/(mol K)
Rotational constants (GHz): 1.605, 0.437, 0.399